Calculated bond lengths and angles (isolated molecules, atoms numbered as in the SMILES, hydrogens last)

**C=C(B(O)O)[C@H](C)[C@H](CCO)Oc1n[nH]c(S(C)(=O)=O)c1F**

bond	length (Å)
C1=C2	1.341
C2-B3	1.568
B3-O4	1.369
B3-O5	1.367
C2-C6	1.514
C6-C7	1.529
C6-C8	1.528
C8-C9	1.516
C9-C10	1.521
C10-O11	1.416
C8-O12	1.457
O12-C13	1.328
C13:N14	1.332
N14:N15	1.344
N15:C16	1.351
C16-S17	1.748
S17-C18	1.761
S17=O19	1.434
S17=O20	1.426
C16:C21	1.375
C21-F22	1.323
C21:C13	1.408

angle	value (degrees)
C1-C2-B3	118.3
C1-C2-C6	119.9
B3-C2-C6	121.8
C2-B3-O4	118.6
C2-B3-O5	118.0
O4-B3-O5	123.4
C2-C6-C7	110.9
C2-C6-C8	111.9
C7-C6-C8	110.8
C6-C8-C9	113.7
C6-C8-O12	105.8
C9-C8-O12	108.6
C8-C9-C10	113.8
C9-C10-O11	112.4

**C=C(B(O)O)[C@H](C)[C@@H](CCO)Oc1n[nH]c(S(C)(=O)=O)c1F**

bond	length (Å)
C1=C2	1.340
C2-B3	1.570
B3-O4	1.364
B3-O5	1.365
C2-C6	1.514
C6-C7	1.530
C6-C8	1.525
C8-C9	1.533
C9-C10	1.523
C10-O11	1.414
C8-O12	1.450
O12-C13	1.329
C13:N14	1.331
N14:N15	1.344
N15:C16	1.351
C16-S17	1.749
S17-C18	1.760
S17=O19	1.426
S17=O20	1.433
C16:C21	1.375
C21-F22	1.323
C21:C13	1.407

angle	value (degrees)
C1-C2-B3	119.5
C1-C2-C6	119.3
B3-C2-C6	121.2
C2-B3-O4	119.3
C2-B3-O5	123.2
O4-B3-O5	117.5
C2-C6-C7	110.6
C2-C6-C8	112.0
C7-C6-C8	110.6
C6-C8-C9	113.4
C6-C8-O12	105.0
C9-C8-O12	110.6
C8-C9-C10	113.5
C9-C10-O11	112.9

**C=C(B(O)O)[C@]1(F)Cc2[nH]c(CN)nc21**

bond	length (Å)
C1=C2	1.338
C2-B3	1.571
B3-O4	1.362
B3-O5	1.362
C2-C6	1.499
C6-F7	1.410
C6-C8	1.595
C8-C9	1.515
C9:N10	1.367
N10:C11	1.382
C11-C12	1.494
C12-N13	1.464
C11:N14	1.320
N14:C15	1.381
C15-C6	1.508
C15:C9	1.343

angle	value (degrees)
C1-C2-B3	120.9
C1-C2-C6	120.0
B3-C2-C6	119.1
C2-B3-O4	118.5
C2-B3-O5	122.9
O4-B3-O5	118.7
C2-C6-F7	108.0
C2-C6-C8	115.6
C2-C6-C15	120.3
F7-C6-C8	110.4
F7-C6-C15	114.6
C8-C6-C15	86.5
C6-C8-C9	83.9
C8-C9-N10	155.9